**Calculated electron affinities of radicals (isolated molecules, 298.15 K, ±0.6 kcal/mol)**

radical: anion, electron affinity (kcal/mol)
[CH2]C(=O)OC(C=C)OCC=C[N+](=O)[O-]: C=CC(OCC=C[N+](=O)[O-])OC([CH2-])=O, 57.5